Geometry and vibrations, computed (gas phase, Å, at the energy minimum):

CC(C)[C@H]1C[C@@H]2CCN[C@@H](F)[C@@]2(O)[C@@H]1C(C)C, C14H26FNO:

Harmonic vibrations (cm^-1): 56, 84, 93, 96, 140, 153, 158, 188, 217, 228, 236, 262, 268, 272, 280, 290, 303, 315, 323, 350, 379, 404, 421, 442, 463, 477, 539, 544, 588, 618, 663, 704, 736, 776, 817, 867, 881, 903, 910, 930, 932, 949, 961, 975, 980, 990, 1000, 1010, 1037, 1049, 1072, 1089, 1110, 1130, 1137, 1146, 1166, 1170, 1184, 1185, 1206, 1211, 1225, 1249, 1254, 1271, 1289, 1299, 1329, 1332, 1344, 1347, 1350, 1364, 1370, 1384, 1385, 1394, 1401, 1408, 1409, 1419, 1421, 1425, 1434, 1484, 1494, 1495, 1501, 1502, 1503, 1505, 1508, 1511, 1517, 1522, 1530, 3008, 3010, 3024, 3026, 3027, 3030, 3032, 3035, 3037, 3040, 3043, 3047, 3083, 3089, 3096, 3098, 3102, 3104, 3106, 3107, 3112, 3115, 3119, 3137, 3563, 3833
Zero-point energy: 244.8 kcal/mol
Entropy at 298.15 K (vibrations below 60 cm^-1 counted as 60): 548.0 J/(mol K)
Rotational constants (GHz): 0.621, 0.414, 0.317

43
CC(C)[C@H]1C[C@@H]2CCN[C@@H](F)[C@@]2(O)[C@@H]1C(C)C C14H26FNO
C -0.0932 1.2398 0.4777
H 1.2966 0.3441 2.8384
H 1.0537 2.9122 2.4003
H -2.8558 -1.5811 -1.0692
H -3.5828 -0.4652 -2.2233
H 3.5253 -2.8131 -1.5601
C -0.7872 0.0144 -0.1981
H -0.5290 3.5392 1.9398
H -3.4198 0.4040 0.6165
C -0.0215 2.7499 2.4957
H -1.5019 1.2792 2.0729
H -1.6865 1.1427 -1.7812
H 1.7120 1.6938 -0.6816
H -1.1252 -0.6740 0.5828
H -0.0759 -0.7188 2.5147
H -1.9915 -1.1382 -2.5507
H 0.5734 0.7488 -2.2650
C 1.4195 1.0911 0.1837
H -0.2785 2.8584 3.5495
C 2.6913 -2.3978 -0.9970
H -0.4638 2.1515 -0.0001
H 1.4584 -0.9411 0.8114
H -2.6982 1.9890 0.3277
O 0.4842 -0.2062 -2.3009
H -0.1206 0.3952 3.8763
C 0.2540 -2.2129 -1.1758
H -3.9308 1.3705 -0.7660
C 0.2071 0.2809 2.8431
H 3.7255 -0.6876 -0.1796
F -0.0252 -2.7923 0.0558
C -2.0121 0.4152 -1.0300
C 2.8471 -0.8900 -0.7964
H -0.5553 -2.4675 -1.8551
H 2.6902 -2.8848 -0.0202
H 2.9891 -0.3893 -1.7561
C -0.4168 1.3715 1.9770
H 1.5172 -2.5926 -2.6723
C -2.6412 -0.7653 -1.7629
N 1.4605 -2.7953 -1.6842
C -3.0704 1.0888 -0.1593
C 1.5853 -0.3877 -0.1243
H 2.0474 1.4205 1.0114
C 0.3454 -0.6998 -0.9652

CC(C)[C@H]1C[C@H]2CCS[C@H]3CCCS[C@]23S1, C13H22S3:

Harmonic vibrations (cm^-1): 27, 73, 91, 120, 132, 175, 191, 209, 223, 238, 245, 283, 304, 317, 323, 336, 352, 369, 374, 389, 413, 444, 483, 498, 541, 582, 658, 700, 708, 737, 754, 815, 829, 854, 860, 883, 896, 916, 932, 941, 967, 979, 991, 997, 1032, 1043, 1063, 1078, 1098, 1099, 1136, 1145, 1149, 1162, 1184, 1204, 1215, 1219, 1245, 1259, 1267, 1281, 1291, 1316, 1321, 1325, 1343, 1347, 1349, 1361, 1382, 1383, 1390, 1396, 1406, 1422, 1465, 1470, 1477, 1485, 1491, 1494, 1498, 1500, 1510, 1519, 3017, 3019, 3022, 3025, 3027, 3031, 3031, 3032, 3035, 3045, 3047, 3054, 3076, 3084, 3087, 3100, 3105, 3106, 3108, 3110, 3114, 3118
Zero-point energy: 207.8 kcal/mol
Entropy at 298.15 K (vibrations below 60 cm^-1 counted as 60): 527.1 J/(mol K)
Rotational constants (GHz): 0.567, 0.336, 0.275

38
CC(C)[C@H]1C[C@H]2CCS[C@H]3CCCS[C@]23S1 C13H22S3
H 1.4717 0.9476 2.7513
H 2.0844 -2.0236 -1.8729
H 2.3232 -1.7721 0.5823
H -3.2144 2.8016 -1.4535
H 0.5530 3.1895 2.0785
H -1.0766 -1.3450 1.9097
H 1.1164 -3.3612 2.1246
H 2.3127 -4.1985 1.1381
C -1.1133 2.5362 -1.8480
S 1.0145 3.0584 -0.2678
C 1.2882 2.6586 1.4690
H -0.8698 0.9857 2.1644
H 2.2739 3.0491 1.7175
H 1.9592 0.6658 1.0801
C 1.5268 -2.4158 0.1953
C 1.9027 -2.8690 -1.2104
C 1.3815 -3.6337 1.1040
C -0.1634 0.5635 1.4415
C -2.5749 2.1513 -2.0538
H -0.9730 3.5880 -2.1022
C -0.6322 2.3205 -0.4135
C 0.2288 -1.6056 0.2007
C -2.8474 0.7025 -1.6853
H -0.5853 -2.2674 -0.1015
S -2.4626 0.3597 0.0428
H -1.2913 2.8663 0.2686
H -0.4780 1.9577 -2.5241
H -2.2568 0.0242 -2.3035
S 0.2915 -0.2506 -1.0310
H -3.9000 0.4498 -1.8050
C 1.2181 1.1618 1.7092
H 0.6305 -1.2433 2.3118
H -2.8388 2.3081 -3.1022
H 2.8057 -3.4790 -1.1874
H 1.1008 -3.4726 -1.6405
H 0.6026 -4.2957 0.7203
C -0.1163 -0.9643 1.5669
C -0.6923 0.8512 0.0261